**Calculated enthalpies of isomers (isolated molecules, 298.15 K)**

C11H18N2O5 (±1.2 kJ/mol):

isomer: ΔH relative to the lowest isomer listed (kJ/mol)
CCOC(=O)[C@@]1(C(=O)OCCC=O)NC[C@@H]1CN: 0
CCOC(=O)[C@@]1(C(=O)OCCC=O)NC[C@H]1CN: 8

C8H9NO2 (±0.9 kJ/mol):

C=CO[C@@H](/C=C/C#N)C(C)=O: 0
C=CO[C@@H](/C=C\C#N)C(C)=O: 7

C9H19BrNP (±0.9 kJ/mol):

C[C@@H]1[C@@H](NP(C)C)[C@H]1[C@@H](C)CBr: 0
C[C@@H]1[C@@H](NP(C)C)[C@@H]1[C@@H](C)CBr: 6
C[C@@H]1[C@H](NP(C)C)[C@@H]1[C@H](C)CBr: 8
C[C@@H]1[C@@H](NP(C)C)[C@@H]1[C@H](C)CBr: 4

C8H18N2OS (±0.9 kJ/mol):

CN(C)[C@@H]1C[C@H](CCO)SCN1: 3
CN(C)[C@@H]1C[C@@H](CCO)SCN1: 0

C11H12BN (±2 kJ/mol):

C=CCCBc1ccc(C#N)cc1: 0
N#Cc1ccc(BCC2CC2)cc1: 27

C9H13NO2 (±2 kJ/mol):

C=CN1CC[C@@H](C(C)=O)CC1=O: 24
O=C[C@@H]1CCN(C2CC2)C(=O)C1: 99
O=CN1CC[C@@H](C2CC2)CC1=O: 35
C=C[C@@H]1CCN(C(C)=O)C(=O)C1: 0
CC(=O)[C@@H]1CC(=O)N(C2CC2)C1: 69

C13H16FN (±1 kJ/mol):

C=C(C)CN(C)/C=C\c1ccc(F)cc1: 16
C=C(C)CN(C)/C=C/c1ccc(F)cc1: 0

C10H12N2O2S (±3 kJ/mol):

CS(=O)(=O)[C@@H](N)Cc1ccc(C#N)cc1: 135
CSCNC(=O)c1cccc(C(N)=O)c1: 4
CS[C@@H](NC(=O)c1ccccc1)C(N)=O: 0
CC(=O)NCC(=O)Nc1cccc(S)c1: 2
O=[N+]([O-])[C@@H]1CCCCc2cnccc2S1: 369